Calculated positions (Å) and forces (eV/Å, ±0.009), a distorted molecule. Atoms in the order of the SMILES, hydrogens last

CO/C=C\OCCC(C)=O:

Energy above the relaxed shape: 0.34 eV

atom x y z Fx Fy Fz
C1 0.39 -1.77 1.77 1.51 -0.49 -1.17
O2 -0.76 -2.56 1.78 0.07 -0.59 0.87
C3 -1.69 -2.37 0.86 -1.14 0.63 -1.33
C4 -1.90 -1.36 -0.02 2.09 -0.29 2.22
O5 -1.13 -0.22 -0.04 -0.24 -0.36 -0.81
C6 -0.75 0.10 -1.39 -0.51 1.43 1.60
C7 -0.03 1.41 -1.28 1.23 0.52 0.15
C8 1.36 1.27 -0.57 -1.66 2.48 0.31
C9 1.89 2.52 0.10 -1.95 0.70 -1.72
O10 1.94 0.25 -0.49 1.10 -2.54 -0.23
H11 1.10 -2.19 2.49 -0.31 -0.13 -0.24
H12 0.22 -0.76 2.04 -0.46 1.01 0.24
H13 0.85 -1.77 0.75 -0.25 -0.03 0.86
H14 -2.43 -3.17 0.84 0.14 0.01 0.11
H15 -2.72 -1.38 -0.65 -1.54 -0.16 -1.23
H16 -0.10 -0.63 -1.78 0.72 -1.16 -0.51
H17 -1.63 0.22 -2.01 -0.34 -0.14 -0.27
H18 0.22 1.79 -2.27 0.00 0.06 -0.30
H19 -0.61 2.20 -0.80 -0.01 -0.38 0.02
H20 2.87 2.40 0.43 1.52 -0.23 0.45
H21 1.78 3.39 -0.58 0.26 -0.48 0.39
H22 1.22 2.73 0.92 -0.24 0.11 0.58